Calculated conformers (gas phase, atoms numbered as in the SMILES, hydrogens last, ±0.004 eV):

COCC(=C=O)CC#N

conformer	shape	relative energy (eV)
1	C1-O2-C3-C4 -73°; O2-C3-C4-C5 114°; C3-C4-C7-C8 -66°	0.000
2	C1-O2-C3-C4 172°; O2-C3-C4-C5 116°; C3-C4-C7-C8 -60°	0.012
3	C1-O2-C3-C4 72°; O2-C3-C4-C5 -120°; C3-C4-C7-C8 -82°	0.021

16
COCC(=C=O)CC#N conformer 1, 0.000 eV
C -1.254 -1.924 -0.136
O -0.277 -1.432 0.759
C -0.417 -0.050 1.003
C 0.015 0.786 -0.173
C -0.863 1.513 -0.828
O -1.654 2.151 -1.392
C 1.458 0.741 -0.610
C 2.342 1.310 0.414
N 3.016 1.753 1.242
H -2.261 -1.749 0.256
H -1.172 -1.453 -1.119
H -1.087 -2.991 -0.234
H -1.447 0.192 1.283
H 0.231 0.166 1.853
H 1.756 -0.295 -0.775
H 1.612 1.283 -1.542

16
COCC(=C=O)CC#N conformer 2, 0.012 eV
C 0.490 -1.865 -1.648
O 0.482 -1.224 -0.389
C 0.550 0.180 -0.533
C 0.345 0.800 0.811
C 1.310 1.492 1.376
O 2.161 2.112 1.867
C -0.957 0.568 1.538
C -2.093 1.069 0.756
N -2.969 1.448 0.104
H 1.413 -1.649 -2.194
H 0.424 -2.933 -1.465
H -0.362 -1.548 -2.255
H -0.242 0.516 -1.214
H 1.512 0.482 -0.959
H -1.103 -0.501 1.695
H -0.961 1.053 2.512

16
COCC(=C=O)CC#N conformer 3, 0.021 eV
C -0.308 0.312 1.988
O -0.771 1.072 0.889
C 0.227 1.313 -0.071
C 0.591 0.075 -0.853
C 1.826 -0.379 -0.828
O 2.926 -0.751 -0.815
C -0.487 -0.676 -1.596
C -1.248 -1.580 -0.723
N -1.817 -2.310 -0.031
H 0.035 -0.677 1.678
H 0.507 0.833 2.500
H -1.148 0.197 2.665
H -0.199 2.053 -0.750
H 1.123 1.743 0.390
H -1.182 0.041 -2.034
H -0.073 -1.266 -2.411

N#Cc1ccc(C[C@@H](CN)C(F)(F)F)cc1

conformer	shape	relative energy (eV)
1	C5-C6-C7-C8 81°; C6-C7-C8-C9 62°; C7-C8-C9-N10 51°; C8-C9-N10-H24 -171°; C7-C8-C11-F12 -61°	0.000
2	C5-C6-C7-C8 -93°; C6-C7-C8-C9 -57°; C7-C8-C9-N10 -60°; C8-C9-N10-H24 -71°; C7-C8-C11-F12 166°	0.053
3	C5-C6-C7-C8 -72°; C6-C7-C8-C9 152°; C7-C8-C9-N10 -69°; C8-C9-N10-H24 165°; C7-C8-C11-F12 -67°	0.070
4	C5-C6-C7-C8 70°; C6-C7-C8-C9 62°; C7-C8-C9-N10 55°; C8-C9-N10-H24 56°; C7-C8-C11-F12 -180°	0.082

OC[C@@H]1N[C@@H]1C(F)F

conformer	shape	relative energy (eV)
1	H9-O1-C2-C3 -39°; O1-C2-C3-N4 23°; N4-C5-C6-F7 89°; hydrogen bond O1-H···N4 2.18 Å	0.000
2	H9-O1-C2-C3 -63°; O1-C2-C3-N4 154°; N4-C5-C6-F7 103°	0.038
3	H9-O1-C2-C3 60°; O1-C2-C3-N4 -74°; N4-C5-C6-F7 95°	0.042
4	H9-O1-C2-C3 180°; O1-C2-C3-N4 -91°; N4-C5-C6-F7 95°	0.112
5	H9-O1-C2-C3 -66°; O1-C2-C3-N4 151°; N4-C5-C6-F7 -144°	0.142

15
OC[C@@H]1N[C@@H]1C(F)F conformer 1, 0.000 eV
O 1.641 -1.073 -0.397
C 1.608 0.330 -0.274
C 0.385 0.811 0.477
N -0.220 -0.183 1.374
C -0.990 0.328 0.234
C -1.338 -0.657 -0.833
F -2.531 -1.237 -0.529
F -1.514 0.010 -2.007
H 1.320 -1.418 0.445
H 1.621 0.748 -1.280
H 2.496 0.692 0.254
H 0.456 1.829 0.839
H -0.540 0.231 2.239
H -1.797 1.021 0.438
H -0.596 -1.434 -0.981

15
OC[C@@H]1N[C@@H]1C(F)F conformer 2, 0.038 eV
O -1.410 1.591 0.984
C -0.084 1.499 0.503
C 0.534 0.171 0.844
N 1.609 -0.304 -0.033
C 0.333 -1.026 -0.002
C -0.454 -0.951 -1.269
F -0.335 -2.110 -1.959
F -1.785 -0.801 -0.982
H -1.932 0.922 0.533
H 0.473 2.298 0.989
H -0.026 1.669 -0.574
H 0.628 -0.026 1.905
H 2.311 -0.807 0.495
H 0.285 -1.992 0.483
H -0.149 -0.132 -1.915

15
OC[C@@H]1N[C@@H]1C(F)F conformer 3, 0.042 eV
O -0.527 -0.493 -2.563
C -0.870 -0.493 -1.190
C -0.253 0.687 -0.499
N 1.198 0.584 -0.281
C 0.296 0.652 0.873
C 0.264 -0.576 1.721
F 1.135 -0.433 2.753
F -0.972 -0.731 2.267
H 0.431 -0.544 -2.609
H -0.555 -1.424 -0.714
H -1.955 -0.437 -1.141
H -0.629 1.648 -0.828
H 1.652 1.478 -0.422
H 0.260 1.566 1.451
H 0.526 -1.483 1.182

15
OC[C@@H]1N[C@@H]1C(F)F conformer 4, 0.112 eV
O 1.039 -1.575 -1.864
C 0.053 -1.078 -0.972
C 0.419 0.342 -0.676
N 1.285 0.582 0.482
C -0.091 1.086 0.495
C -0.979 0.446 1.508
F -1.011 1.206 2.633
F -2.256 0.387 1.038
H 0.832 -2.488 -2.068
H 0.037 -1.656 -0.046
H -0.940 -1.112 -1.428
H 0.604 0.936 -1.562
H 1.937 1.333 0.298
H -0.267 2.148 0.378
H -0.662 -0.556 1.785

OC[C@@H]1N[C@H]1C(F)F

conformer	shape	relative energy (eV)
1	H9-O1-C2-C3 -45°; O1-C2-C3-N4 34°; N4-C5-C6-F7 37°; hydrogen bond O1-H···N4 2.21 Å	0.000
2	H9-O1-C2-C3 -46°; O1-C2-C3-N4 34°; N4-C5-C6-F7 155°; hydrogen bond O1-H···N4 2.23 Å	0.013
3	H9-O1-C2-C3 58°; O1-C2-C3-N4 -73°; N4-C5-C6-F7 37°	0.053
4	H9-O1-C2-C3 89°; O1-C2-C3-N4 38°; N4-C5-C6-F7 153°	0.075
5	H9-O1-C2-C3 54°; O1-C2-C3-N4 -84°; N4-C5-C6-F7 153°	0.118

15
OC[C@@H]1N[C@H]1C(F)F conformer 1, 0.000 eV
O -0.833 -1.944 -1.239
C -0.565 -1.830 0.139
C -0.282 -0.402 0.530
N -1.048 0.588 -0.240
C 0.407 0.507 -0.405
C 1.259 1.610 0.132
F 0.751 2.082 1.304
F 1.271 2.655 -0.737
H -1.435 -1.221 -1.451
H -1.408 -2.196 0.735
H 0.298 -2.459 0.354
H -0.152 -0.211 1.587
H -1.286 1.381 0.345
H 0.732 0.127 -1.364
H 2.291 1.311 0.309

15
OC[C@@H]1N[C@H]1C(F)F conformer 2, 0.013 eV
O -1.167 1.038 1.888
C -1.321 1.267 0.506
C -0.580 0.241 -0.311
N -0.547 -1.101 0.296
C 0.693 -0.321 0.170
C 1.727 -0.762 -0.816
F 2.487 0.300 -1.185
F 1.138 -1.250 -1.943
H -1.309 0.094 2.017
H -2.378 1.247 0.221
H -0.933 2.263 0.298
H -0.719 0.291 -1.383
H -0.584 -1.804 -0.432
H 1.098 0.031 1.109
H 2.394 -1.534 -0.435

15
OC[C@@H]1N[C@H]1C(F)F conformer 3, 0.053 eV
O -1.054 -1.916 -1.828
C -0.301 -1.717 -0.648
C -0.464 -0.315 -0.141
N 0.241 0.689 -0.955
C 0.687 0.424 0.414
C 0.463 1.459 1.470
F -0.729 2.085 1.281
F 1.427 2.415 1.391
H -0.740 -1.269 -2.465
H -0.672 -2.436 0.080
H 0.760 -1.914 -0.822
H -1.448 -0.044 0.219
H -0.294 1.551 -0.968
H 1.649 -0.066 0.493
H 0.476 1.054 2.480

15
OC[C@@H]1N[C@H]1C(F)F conformer 4, 0.075 eV
O 1.116 -1.802 0.994
C -0.027 -1.103 1.456
C -0.643 -0.234 0.388
N -0.691 -0.716 -0.992
C 0.197 0.400 -0.643
C -0.208 1.710 -1.224
F 0.232 2.727 -0.432
F 0.372 1.885 -2.439
H 1.888 -1.252 1.131
H 0.204 -0.498 2.335
H -0.749 -1.863 1.754
H -1.542 0.283 0.703
H -0.125 -1.556 -1.058
H 1.264 0.222 -0.632
H -1.286 1.798 -1.342